Geometry of CC(=O)N[C@H]1CCC[C@](O)(/C=C/c2nccc3cnccc23)N1, C17H20N4O2, calculated (isolated molecules, Å, at the energy minimum)

43
C17H20N4O2
C 0.840 -0.669 0.129
H 3.192 -0.475 1.658
H 4.979 1.667 -1.474
H 3.297 0.389 -0.662
C 2.698 -1.449 1.649
H -1.065 -1.648 -0.396
H -2.275 2.639 1.335
C -4.733 -0.876 -0.889
H 0.954 1.139 -0.604
H 6.039 0.912 -2.685
H 4.318 -2.406 0.557
H 2.794 -3.296 0.547
H 6.447 0.804 -0.979
C -0.649 -0.700 -0.081
C -4.235 3.424 1.498
H -7.061 2.187 0.450
C -5.146 1.220 0.173
N 1.447 -1.465 -0.910
C 1.195 -1.259 1.494
C -3.760 1.334 0.408
C 3.235 -2.298 0.506
H 1.162 -1.155 -1.830
C -3.318 2.486 1.103
O 1.322 0.692 0.164
H -1.034 1.273 0.481
N -3.399 -0.781 -0.684
C -2.914 0.278 -0.063
N -5.573 3.328 1.266
C 2.878 -1.680 -0.840
H -3.920 4.309 2.031
H -6.690 -0.034 -0.691
C -5.633 0.080 -0.496
N 3.639 -0.456 -1.087
C 4.897 -0.507 -1.596
C -5.995 2.263 0.630
H -5.061 -1.770 -1.402
H 3.158 -2.367 -1.635
C -1.458 0.342 0.132
C 5.620 0.815 -1.687
H 0.688 -2.221 1.579
O 5.414 -1.551 -1.962
H 0.792 -0.595 2.258
H 2.914 -1.922 2.607

Rotational constants (GHz): 0.667, 0.095, 0.091